Calculated bond dissociation enthalpy by substituent (gas phase, 298.15 K, ±0.5 kcal/mol)

| substituent | molecule | product | bond dissociation enthalpy (kcal/mol) |
| --- | --- | --- | --- |
| fluoro | CC(=O)NC1CCN(F)C(=O)C1 | CC(=O)NC1[CH]C(=O)N(F)CC1 + [H] | 96.1 |
| acetoxy | CC(=O)NC1CCN(OC(C)=O)C(=O)C1 | CC(=O)NC1[CH]C(=O)N(OC(C)=O)CC1 + [H] | 98.0 |
| hydroxymethyl | CC(=O)NC1CCN(CO)C(=O)C1 | CC(=O)NC1[CH]C(=O)N(CO)CC1 + [H] | 94.8 |
| amino | CC(=O)NC1CCN(N)C(=O)C1 | CC(=O)NC1[CH]C(=O)N(N)CC1 + [H] | 94.7 |
| bromo | CC(=O)NC1CCN(Br)C(=O)C1 | CC(=O)NC1[CH]C(=O)N(Br)CC1 + [H] | 95.3 |